Computed conformers (isolated molecules, atoms numbered as in the SMILES, hydrogens last, ±0.4 kJ/mol)

O=C1N[C@@H](C(F)F)[C@H]1[C@@H]1CO1

conformer: shape, relative energy (kJ/mol)
- 1: N3-C4-C5-F6 175°; C4-C8-C9-C10 130°, 0.0
- 2: N3-C4-C5-F6 -67°; C4-C8-C9-C10 -88°, 17.0
- 3: N3-C4-C5-F6 55°; C4-C8-C9-C10 145°, 22.0
- 4: N3-C4-C5-F6 56°; C4-C8-C9-C10 -84°, 22.8
- 5: N3-C4-C5-F6 -176°; C4-C8-C9-C10 51°, 24.8

C=CCCCCOP(=O)(O)O

- 1: C1-C2-C3-C4 -119°; C2-C3-C4-C5 65°; C3-C4-C5-C6 -180°; C4-C5-C6-O7 -64°; C5-C6-O7-P8 179°, 0.0
- 2: C1-C2-C3-C4 120°; C2-C3-C4-C5 -65°; C3-C4-C5-C6 -178°; C4-C5-C6-O7 -63°; C5-C6-O7-P8 170°, 0.6
- 3: C1-C2-C3-C4 120°; C2-C3-C4-C5 -65°; C3-C4-C5-C6 -179°; C4-C5-C6-O7 -177°; C5-C6-O7-P8 -94°, 2.2
- 4: C1-C2-C3-C4 123°; C2-C3-C4-C5 -58°; C3-C4-C5-C6 -56°; C4-C5-C6-O7 -56°; C5-C6-O7-P8 173°, 2.6
- 5: C1-C2-C3-C4 119°; C2-C3-C4-C5 179°; C3-C4-C5-C6 -179°; C4-C5-C6-O7 -63°; C5-C6-O7-P8 -175°, 4.9

CC(=O)Nc1ccc2nc(C(C)C)[nH]c2c1

- 1: C1-C2-N4-C5 177°; C2-N4-C5-C6 -177°; N9-C10-C11-C12 61°, 0.0
- 2: C1-C2-N4-C5 -178°; C2-N4-C5-C6 179°; N9-C10-C11-C12 118°, 0.9
- 3: C1-C2-N4-C5 -176°; C2-N4-C5-C6 -6°; N9-C10-C11-C12 43°, 8.9
- 4: C1-C2-N4-C5 175°; C2-N4-C5-C6 6°; N9-C10-C11-C12 -118°, 9.9
- 5: C1-C2-N4-C5 -1°; C2-N4-C5-C6 -176°; N9-C10-C11-C12 61°, 20.2

FC/C=C(/Cl)C1CC1

- 1: F1-C2-C3-C4 104°; C3-C4-C6-C7 -113°, 0.0
- 2: F1-C2-C3-C4 131°; C3-C4-C6-C7 45°, 3.5
- 3: F1-C2-C3-C4 156°; C3-C4-C6-C7 -53°, 17.4

COC(=O)[C@@H]1C[C@@H]1C(F)F

- 1: C1-O2-C3-O4 0°; O2-C3-C5-C6 -156°; C6-C7-C8-F9 93°, 0.0
- 2: C1-O2-C3-O4 -4°; O2-C3-C5-C6 -32°; C6-C7-C8-F9 90°, 17.8
- 3: C1-O2-C3-O4 0°; O2-C3-C5-C6 146°; C6-C7-C8-F9 -31°, 18.1

C=C(C)[C@@H]1NC(=O)[C@H]1Oc1ccccc1

- 1: C1-C2-C4-N5 1°; C6-C8-O9-C10 -89°; C8-O9-C10-C11 -158°, 0.0
- 2: C1-C2-C4-N5 -139°; C6-C8-O9-C10 -89°; C8-O9-C10-C11 -156°, 2.7
- 3: C1-C2-C4-N5 -138°; C6-C8-O9-C10 -179°; C8-O9-C10-C11 -10°, 3.7
- 4: C1-C2-C4-N5 23°; C6-C8-O9-C10 -175°; C8-O9-C10-C11 3°, 6.6
- 5: C1-C2-C4-N5 3°; C6-C8-O9-C10 54°; C8-O9-C10-C11 112°, 6.8